# Computed bond strengths of CC(Cc1ccncc1)OC(=O)CC(C)(C)C (isolated molecules, 298.15 K, machine-learned potential, ±3 kJ/mol)

bond: radicals formed; bond dissociation enthalpy (kJ/mol)
- C-C: [CH3] + CC(C)(C)CC(=O)O[CH]Cc1ccncc1; 377.7
- C-C: C[CH]OC(=O)CC(C)(C)C + [CH2]c1ccncc1; 328.9
- C-C: [CH2]C(C)OC(=O)CC(C)(C)C + [c]1ccncc1; 436.3
- C-O: C[CH]Cc1ccncc1 + CC(C)(C)CC([O])=O; 380.3
- C-O: CC([O])Cc1ccncc1 + CC(C)(C)C[C]=O; 423.6
- C-C: CC(Cc1ccncc1)O[C]=O + [CH2]C(C)(C)C; 393.1
- C-C: [CH2]C(=O)OC(C)Cc1ccncc1 + C[C](C)C; 348.2
- C-C: C[C](C)CC(=O)OC(C)Cc1ccncc1 + [CH3]; 363.7
- C-H: [CH2]C(Cc1ccncc1)OC(=O)CC(C)(C)C + [H]; 431.0
- C-H: C[C](Cc1ccncc1)OC(=O)CC(C)(C)C + [H]; 413.2
- C-H: CC([CH]c1ccncc1)OC(=O)CC(C)(C)C + [H]; 377.1
- C-H: CC(Cc1[c]cncc1)OC(=O)CC(C)(C)C + [H]; 472.3
- C-H: CC(Cc1c[c]ncc1)OC(=O)CC(C)(C)C + [H]; 449.6
- C-H: CC(Cc1ccncc1)OC(=O)[CH]C(C)(C)C + [H]; 396.7
- C-H: [CH2]C(C)(C)CC(=O)OC(C)Cc1ccncc1 + [H]; 428.5